**Heats of reaction, computed (gas phase, 298.15 K, from a machine-learned potential, ±3 kJ/mol)**

reaction,ΔH (kJ/mol)
N#CC(Cl)OC(=O)C(N)F + Cl (hydrogen chloride) -> N#CCOC(=O)C(N)F + ClCl (chlorine),98
N#CCOC(=O)C(N)(F)Cl + Cl (hydrogen chloride) -> N#CCOC(=O)C(N)F + ClCl (chlorine),115
NC(=O)COC(=O)C(N)F -> N#CCOC(=O)C(N)F + O (water),95
CC#N (acetonitrile) + COC(=O)C(N)F -> N#CCOC(=O)C(N)F + C (methane),16
N#CCOC(=O)C(N)(N)Cl + Cl (hydrogen chloride) -> N#CCOC(=O)C(N)N + ClCl (chlorine),139
NC(=O)COC(=O)C(N)N -> N#CCOC(=O)C(N)N + O (water),98
N#CCO + NC(N)C(=O)O -> N#CCOC(=O)C(N)N + O (water),-5
N#CC(Cl)OC(=O)C(N)N + Cl (hydrogen chloride) -> N#CCOC(=O)C(N)N + ClCl (chlorine),99
NC(=O)COC(=O)C(N)S -> N#CCOC(=O)C(N)S + O (water),101
N#CCOC(=O)C(N)(S)Cl + Cl (hydrogen chloride) -> N#CCOC(=O)C(N)S + ClCl (chlorine),104
C#N (hydrogen cyanide) + CCOC(=O)C(N)S -> N#CCOC(=O)C(N)S + C (methane),-7
N#CCO + NC(S)C(=O)O -> N#CCOC(=O)C(N)S + O (water),-10
NC(N)C(=O)OCF + Br (hydrogen bromide) -> NC(Br)C(=O)OCF + N (ammonia),-15
NC(Cl)C(=O)OCF + Br (hydrogen bromide) -> NC(Br)C(=O)OCF + Cl (hydrogen chloride),-11
NC(Br)C(=O)OC(F)Cl + Cl (hydrogen chloride) -> NC(Br)C(=O)OCF + ClCl (chlorine),116
NC(Br)C(=O)O + OCF -> NC(Br)C(=O)OCF + O (water),1